# Calculated conformers (isolated molecules, atoms numbered as in the SMILES, hydrogens last, machine-learned potential, ±0.004 eV)

## N#Cc1ccc(/C=C/C=C\CN)cc1

conformer: shape, ΔE (eV)
1: C5-C6-C7-C8 -6°; C7-C8-C9-C10 -180°; C9-C10-C11-N12 -124°; C10-C11-N12-H23 67°, 0.000
2: C5-C6-C7-C8 174°; C7-C8-C9-C10 178°; C9-C10-C11-N12 121°; C10-C11-N12-H23 -54°, 0.002
3: C5-C6-C7-C8 174°; C7-C8-C9-C10 178°; C9-C10-C11-N12 60°; C10-C11-N12-H23 54°, 0.025
4: C5-C6-C7-C8 -6°; C7-C8-C9-C10 178°; C9-C10-C11-N12 123°; C10-C11-N12-H23 56°, 0.057

## N#Cc1ccc(/C=C\C=C\CN)cc1

1: C5-C6-C7-C8 -38°; C7-C8-C9-C10 176°; C9-C10-C11-N12 -4°; C10-C11-N12-H23 173°, 0.000
2: C5-C6-C7-C8 -142°; C7-C8-C9-C10 -175°; C9-C10-C11-N12 124°; C10-C11-N12-H23 175°, 0.008
3: C5-C6-C7-C8 -141°; C7-C8-C9-C10 -177°; C9-C10-C11-N12 -1°; C10-C11-N12-H23 -60°, 0.012
4: C5-C6-C7-C8 -142°; C7-C8-C9-C10 -176°; C9-C10-C11-N12 -124°; C10-C11-N12-H23 -179°, 0.074
5: C5-C6-C7-C8 -43°; C7-C8-C9-C10 -45°; C9-C10-C11-N12 5°; C10-C11-N12-H23 70°, 0.169

## N#Cc1ccc(/C=C/C=C\CO)cc1

1: C5-C6-C7-C8 -174°; C7-C8-C9-C10 -180°; C9-C10-C11-O12 120°; C10-C11-O12-H23 -57°, 0.000
2: C5-C6-C7-C8 -9°; C7-C8-C9-C10 178°; C9-C10-C11-O12 55°; C10-C11-O12-H23 51°, 0.017
3: C5-C6-C7-C8 170°; C7-C8-C9-C10 177°; C9-C10-C11-O12 138°; C10-C11-O12-H23 172°, 0.040
4: C5-C6-C7-C8 -14°; C7-C8-C9-C10 -37°; C9-C10-C11-O12 -140°; C10-C11-O12-H23 62°, 0.114
5: C5-C6-C7-C8 164°; C7-C8-C9-C10 -33°; C9-C10-C11-O12 -149°; C10-C11-O12-H23 -177°, 0.139

## N#Cc1ccc(/C=C\C=C\CO)cc1

1: C5-C6-C7-C8 -142°; C7-C8-C9-C10 -176°; C9-C10-C11-O12 120°; C10-C11-O12-H23 -57°, 0.000
2: C5-C6-C7-C8 -143°; C7-C8-C9-C10 -176°; C9-C10-C11-O12 3°; C10-C11-O12-H23 67°, 0.001
3: C5-C6-C7-C8 -140°; C7-C8-C9-C10 -177°; C9-C10-C11-O12 -123°; C10-C11-O12-H23 58°, 0.005
4: C5-C6-C7-C8 -141°; C7-C8-C9-C10 -176°; C9-C10-C11-O12 -126°; C10-C11-O12-H23 -169°, 0.041
5: C5-C6-C7-C8 41°; C7-C8-C9-C10 -176°; C9-C10-C11-O12 126°; C10-C11-O12-H23 171°, 0.045

## N#Cc1ccc(/C=C/C=C/Cl)cc1

1: C5-C6-C7-C8 179°; C7-C8-C9-C10 -180°, 0.000
2: C5-C6-C7-C8 167°; C7-C8-C9-C10 -35°, 0.136

## N#Cc1ccc(/C=C/C=C\Cl)cc1

1: C5-C6-C7-C8 180°; C7-C8-C9-C10 180°, 0.000
2: C5-C6-C7-C8 164°; C7-C8-C9-C10 -16°, 0.169